Bonds broken and formed (computed, isolated molecules, 298.15 K, bond dissociation enthalpies in kJ/mol, from a machine-learned potential, ±2 kJ/mol)

CS(=O)(=O)OCCCCCl + CCl → C + O=S(=O)(CCl)OCCCCCl: ΔH 10.5 kJ/mol
  broken: H-C in CS(=O)(=O)OCCCCCl 437.1, C-Cl in CCl 349.7
  formed: H-C in C 438.0, C-Cl in O=S(=O)(CCl)OCCCCCl 338.3

CS(=O)(=O)OCCCCN + C → CCCCCOS(C)(=O)=O + N: ΔH -23.0 kJ/mol
  broken: C-N in CS(=O)(=O)OCCCCN 363.3, C-H in C 438.0
  formed: C-C in CCCCCOS(C)(=O)=O 375.7, N-H in N 448.6

CSCCCCC#N + O → CSCCCO + CC#N: ΔH 44.1 kJ/mol
  broken: C-C in CSCCCCC#N 350.8, O-H in O 496.4
  formed: C-O in CSCCCO 400.0, C-H in CC#N 403.1